## Enthalpies of isomers (computed, isolated molecules, 298.15 K, ±0.2 kcal/mol)

### C10H14O

isomer	relative enthalpy (kcal/mol)
C=CC/C=C/C(=O)CC1CC1	0.0
C=CC/C=C\C(=O)CC1CC1	1.6

### C11H12O2

isomer	relative enthalpy (kcal/mol)
CC(=O)O/C=C\Cc1ccccc1	0.0
CC(=O)O/C=C/Cc1ccccc1	0.2

### C5H10O4S

isomer	relative enthalpy (kcal/mol)
CS(=O)(=O)/C=C/[C@H](O)CO	0.0
CS(=O)(=O)/C=C\[C@H](O)CO	1.2